# Computed conformers (isolated molecules, atoms numbered as in the SMILES, hydrogens last, machine-learned potential, ±0.1 kcal/mol)

## c1cc2c(c(OCc3c[nH]nn3)c1)CCCCC2

conformer,shape,relative energy (kcal/mol)
1,C4-C5-O6-C7 -179°; C5-O6-C7-C8 -73°; O6-C7-C8-C9 -31°,0.00
2,C4-C5-O6-C7 180°; C5-O6-C7-C8 -72°; O6-C7-C8-C9 -35°,0.01
3,C4-C5-O6-C7 179°; C5-O6-C7-C8 -72°; O6-C7-C8-C9 -26°,0.01
4,C4-C5-O6-C7 -179°; C5-O6-C7-C8 -180°; O6-C7-C8-C9 1°,0.11

## CC[C@H](CC=O)c1ccc([N+](=O)[O-])cc1

conformer,shape,relative energy (kcal/mol)
1,C1-C2-C3-C4 -177°; C2-C3-C4-C5 165°; C3-C4-C5-O6 -9°; C2-C3-C7-C8 -126°; C9-C10-N11-O12 180°,0.00
2,C1-C2-C3-C4 -174°; C2-C3-C4-C5 73°; C3-C4-C5-O6 6°; C2-C3-C7-C8 -118°; C9-C10-N11-O12 180°,0.19
3,C1-C2-C3-C4 -71°; C2-C3-C4-C5 163°; C3-C4-C5-O6 -10°; C2-C3-C7-C8 -129°; C9-C10-N11-O12 1°,0.82
4,C1-C2-C3-C4 -175°; C2-C3-C4-C5 66°; C3-C4-C5-O6 -122°; C2-C3-C7-C8 63°; C9-C10-N11-O12 180°,1.20
5,C1-C2-C3-C4 -175°; C2-C3-C4-C5 176°; C3-C4-C5-O6 132°; C2-C3-C7-C8 -115°; C9-C10-N11-O12 0°,1.24

## C=C/C=C\COC=C

conformer,shape,relative energy (kcal/mol)
1,C1-C2-C3-C4 179°; C3-C4-C5-O6 131°; C4-C5-O6-C7 178°; C5-O6-C7-C8 0°,0.00
2,C1-C2-C3-C4 -179°; C3-C4-C5-O6 139°; C4-C5-O6-C7 -76°; C5-O6-C7-C8 1°,0.23
3,C1-C2-C3-C4 -179°; C3-C4-C5-O6 -99°; C4-C5-O6-C7 -78°; C5-O6-C7-C8 0°,1.48
4,C1-C2-C3-C4 -180°; C3-C4-C5-O6 -125°; C4-C5-O6-C7 70°; C5-O6-C7-C8 175°,1.72

## N/C=C/C=C/C=C\CN

conformer,shape,relative energy (kcal/mol)
1,H10-N1-C2-C3 -152°; C2-C3-C4-C5 180°; C4-C5-C6-C7 179°; C6-C7-C8-N9 113°; C7-C8-N9-H20 61°,0.00
2,H10-N1-C2-C3 -19°; C2-C3-C4-C5 -180°; C4-C5-C6-C7 177°; C6-C7-C8-N9 69°; C7-C8-N9-H20 169°,1.30
3,H10-N1-C2-C3 19°; C2-C3-C4-C5 -180°; C4-C5-C6-C7 -179°; C6-C7-C8-N9 -126°; C7-C8-N9-H20 -57°,1.50
4,H10-N1-C2-C3 -152°; C2-C3-C4-C5 180°; C4-C5-C6-C7 -180°; C6-C7-C8-N9 -1°; C7-C8-N9-H20 59°,3.03

## N/C=C/C=C\C=C\CN

conformer,shape,relative energy (kcal/mol)
1,H10-N1-C2-C3 -19°; C2-C3-C4-C5 180°; C4-C5-C6-C7 180°; C6-C7-C8-N9 -116°; C7-C8-N9-H20 -64°,0.00
2,H10-N1-C2-C3 19°; C2-C3-C4-C5 180°; C4-C5-C6-C7 180°; C6-C7-C8-N9 -121°; C7-C8-N9-H20 -174°,1.66
3,H10-N1-C2-C3 19°; C2-C3-C4-C5 177°; C4-C5-C6-C7 -39°; C6-C7-C8-N9 -120°; C7-C8-N9-H20 67°,2.89
4,H10-N1-C2-C3 -152°; C2-C3-C4-C5 177°; C4-C5-C6-C7 -40°; C6-C7-C8-N9 0°; C7-C8-N9-H20 -57°,3.31

## OCO/N=C/c1cnc2nccnc2c1

conformer,shape,relative energy (kcal/mol)
1,H16-O1-C2-O3 73°; O1-C2-O3-N4 -72°; C2-O3-N4-C5 176°; N4-C5-C6-C7 -1°,0.00
2,H16-O1-C2-O3 -71°; O1-C2-O3-N4 71°; C2-O3-N4-C5 -176°; N4-C5-C6-C7 -179°,0.61
3,H16-O1-C2-O3 -66°; O1-C2-O3-N4 -76°; C2-O3-N4-C5 170°; N4-C5-C6-C7 -2°,0.97
4,H16-O1-C2-O3 66°; O1-C2-O3-N4 75°; C2-O3-N4-C5 -173°; N4-C5-C6-C7 177°,1.52